Acidities (computed, isolated molecules, 298.15 K, machine-learned potential, ±0.02 eV)

**OCC1CCN(Cl)C1**

| ion formed | atom | deprotonation enthalpy (eV) |
| --- | --- | --- |
| [O-]CC1CCN(Cl)C1 | O | 15.917 |

**CC(=O)Nc1ccc2ccc(C(C)C)nc2c1**

| ion formed | atom | deprotonation enthalpy (eV) |
| --- | --- | --- |
| CC(=O)[N-]c1ccc2ccc(C(C)C)nc2c1 | N | 14.929 |
| [CH2-]C(=O)Nc1ccc2ccc(C(C)C)nc2c1 | C | 15.703 |

**Nc1n[nH]c(O)n1**

| ion formed | atom | deprotonation enthalpy (eV) |
| --- | --- | --- |
| Nc1n[n-]c(O)n1 | N | 14.992 |
| [NH-]c1n[nH]c(O)n1 | N | 16.029 |

**CN(C)c1ncccc1C(N)=O**

| ion formed | atom | deprotonation enthalpy (eV) |
| --- | --- | --- |
| CN(C)c1ncccc1C([NH-])=O | N | 15.436 |

**OB(O)C1CCCOC1**

| ion formed | atom | deprotonation enthalpy (eV) |
| --- | --- | --- |
| [O-]B(O)C1CCCOC1 | O | 15.317 |

**O=CC1C=CCC1**

| ion formed | atom | deprotonation enthalpy (eV) |
| --- | --- | --- |
| O=C[C-]1C=CCC1 | C | 15.344 |

**C=CCC(=O)c1cccc(N(C)C)c1**

| ion formed | atom | deprotonation enthalpy (eV) |
| --- | --- | --- |
| C=C[CH-]C(=O)c1cccc(N(C)C)c1 | C | 15.131 |

**Oc1cccnc1F**

| ion formed | atom | deprotonation enthalpy (eV) |
| --- | --- | --- |
| [O-]c1cccnc1F | O | 14.756 |

**CP(C)(=O)CC[N+](=O)[O-]**

| ion formed | atom | deprotonation enthalpy (eV) |
| --- | --- | --- |
| CP(C)(=O)C[CH-][N+](=O)[O-] | C | 14.842 |